Geometry and vibrations (calculated, gas phase, Å, at the energy minimum):

CC(=O)NCC(=O)[C@H](C=O)[C@H](C)C1CCC1, C12H19NO3:

Vibrational wavenumbers, cm⁻¹: 15, 30, 42, 49, 59, 74, 80, 100, 127, 152, 172, 194, 208, 238, 253, 271, 297, 335, 346, 408, 466, 476, 490, 516, 572, 620, 622, 647, 710, 783, 792, 876, 903, 912, 944, 958, 967, 972, 990, 1007, 1013, 1015, 1033, 1062, 1078, 1087, 1107, 1136, 1165, 1189, 1202, 1211, 1229, 1247, 1261, 1262, 1264, 1268, 1283, 1290, 1310, 1336, 1365, 1390, 1401, 1406, 1412, 1417, 1478, 1483, 1484, 1492, 1497, 1502, 1512, 1518, 1547, 1742, 1756, 1782, 2958, 3020, 3023, 3030, 3037, 3048, 3052, 3052, 3059, 3071, 3072, 3104, 3115, 3120, 3126, 3137, 3139, 3159, 3625
Zero-point energy: 187.1 kcal/mol
Entropy at 298.15 K (vibrations below 60 cm^-1 counted as 60): 580.4 J/(mol K)
Rotational constants (GHz): 1.187, 0.216, 0.200

35
C12H19NO3
C -5.59 -0.74 -1.57
C -4.56 0.18 -0.96
O -4.85 1.09 -0.21
N -3.27 -0.08 -1.30
C -2.19 0.65 -0.71
C -0.88 -0.04 -0.97
O -0.81 -1.07 -1.60
C 0.36 0.63 -0.41
C 1.22 1.01 -1.60
O 1.50 2.15 -1.88
C 1.10 -0.33 0.54
C 0.19 -0.71 1.71
C 2.39 0.28 1.05
C 3.62 0.40 0.11
C 4.51 0.03 1.31
C 3.27 -0.58 1.99
H -6.43 -0.14 -1.90
H -5.20 -1.32 -2.40
H -5.94 -1.42 -0.79
H -3.02 -0.89 -1.85
H -2.33 0.76 0.37
H -2.12 1.67 -1.10
H 0.09 1.55 0.12
H 1.56 0.16 -2.22
H 1.34 -1.23 -0.03
H -0.10 0.18 2.27
H -0.72 -1.21 1.37
H 0.71 -1.39 2.39
H 2.19 1.24 1.52
H 3.80 1.35 -0.39
H 3.62 -0.40 -0.63
H 4.85 0.92 1.84
H 5.37 -0.62 1.13
H 3.15 -0.45 3.06
H 3.17 -1.64 1.74

CO[C@]1(O)[C@H](C(C)C)C[C@H]([N+](=O)[O-])[C@]1(C)C(N)(F)F, C11H20F2N2O4:

Vibrational wavenumbers, cm⁻¹: 31, 62, 94, 98, 116, 124, 133, 170, 198, 204, 221, 229, 240, 243, 252, 288, 293, 294, 308, 318, 331, 345, 348, 359, 374, 381, 419, 438, 473, 497, 530, 546, 576, 623, 662, 668, 692, 741, 775, 826, 863, 879, 895, 928, 933, 964, 967, 977, 1009, 1019, 1038, 1066, 1072, 1086, 1111, 1146, 1154, 1170, 1184, 1187, 1197, 1208, 1225, 1250, 1260, 1281, 1306, 1314, 1335, 1339, 1355, 1369, 1370, 1389, 1395, 1402, 1408, 1420, 1425, 1480, 1484, 1498, 1500, 1505, 1507, 1514, 1516, 1522, 1534, 1618, 1664, 3015, 3027, 3032, 3040, 3063, 3073, 3080, 3093, 3103, 3111, 3117, 3126, 3128, 3137, 3151, 3171, 3176, 3503, 3594, 3832
Zero-point energy: 203.5 kcal/mol
Entropy at 298.15 K (vibrations below 60 cm^-1 counted as 60): 585.0 J/(mol K)
Rotational constants (GHz): 0.579, 0.348, 0.296

39
C11H20F2N2O4
C -1.48 1.69 -1.70
O -1.15 0.57 -0.90
C 0.19 0.41 -0.51
O 1.08 0.99 -1.43
C 0.42 -1.11 -0.32
C -0.29 -2.02 -1.32
C 0.03 -1.67 -2.77
C 0.09 -3.47 -1.05
C 0.02 -1.40 1.13
C -0.10 -0.06 1.86
N -1.54 0.21 2.28
O -1.68 0.91 3.28
O -2.45 -0.28 1.65
C 0.50 1.00 0.91
C 2.02 0.97 1.14
C 0.03 2.44 1.18
N 0.36 2.90 2.47
F 0.62 3.28 0.28
F -1.32 2.55 0.94
H -2.55 1.85 -1.56
H -1.29 1.47 -2.76
H -0.94 2.59 -1.42
H 1.05 0.46 -2.23
H 1.49 -1.26 -0.44
H -1.37 -1.90 -1.17
H -0.40 -2.41 -3.44
H 1.11 -1.67 -2.94
H -0.38 -0.70 -3.06
H -0.43 -4.14 -1.74
H 1.16 -3.62 -1.19
H -0.16 -3.78 -0.04
H 0.75 -2.03 1.64
H -0.94 -1.90 1.17
H 0.42 -0.04 2.82
H 2.52 1.62 0.43
H 2.24 1.30 2.15
H 2.41 -0.04 1.01
H 0.18 3.89 2.52
H -0.22 2.43 3.16

CP(C)c1cc(C#CC(F)F)nnc1C=O, C10H9F2N2OP:

Vibrational wavenumbers, cm⁻¹: 13, 34, 41, 68, 89, 122, 161, 165, 168, 187, 205, 230, 263, 270, 285, 299, 348, 354, 393, 478, 487, 534, 549, 576, 628, 672, 686, 713, 724, 776, 785, 838, 883, 899, 912, 938, 971, 1012, 1021, 1106, 1109, 1136, 1151, 1237, 1264, 1314, 1330, 1356, 1380, 1392, 1408, 1427, 1467, 1474, 1481, 1490, 1529, 1591, 1755, 2321, 3006, 3027, 3040, 3114, 3115, 3121, 3126, 3168, 3219
Zero-point energy: 109.3 kcal/mol
Entropy at 298.15 K (vibrations below 60 cm^-1 counted as 60): 544.5 J/(mol K)
Rotational constants (GHz): 0.904, 0.198, 0.171

25
C10H9F2N2OP
C -0.03 3.20 1.26
P 1.14 2.32 0.14
C 2.05 1.36 1.42
C 0.05 1.01 -0.53
C 0.19 -0.33 -0.19
C -0.64 -1.28 -0.81
C -0.52 -2.66 -0.46
C -0.38 -3.81 -0.14
C -0.28 -5.23 0.22
F 0.88 -5.75 -0.25
F -0.27 -5.37 1.57
N -1.56 -0.97 -1.73
N -1.68 0.29 -2.09
C -0.93 1.24 -1.52
C -1.21 2.58 -2.10
O -0.71 3.60 -1.70
H 0.56 3.85 1.90
H -0.71 3.81 0.68
H -0.59 2.50 1.88
H 2.73 0.65 0.96
H 1.39 0.84 2.12
H 2.65 2.08 1.98
H 0.91 -0.67 0.54
H -1.10 -5.82 -0.18
H -1.93 2.56 -2.94

CO[C@]12CC[C@H]1[C@H]1[C@H](N)CCN[C@H]1[C@@]2(N)C(=O)Nc1ncc(S)[nH]1, C15H24N6O2S:

Vibrational wavenumbers, cm⁻¹: 22, 32, 58, 70, 87, 104, 122, 144, 158, 162, 177, 190, 199, 204, 226, 229, 230, 269, 283, 291, 301, 318, 339, 346, 365, 368, 384, 411, 431, 471, 483, 488, 501, 552, 597, 607, 621, 665, 688, 706, 727, 736, 743, 765, 773, 793, 799, 815, 852, 862, 869, 874, 904, 910, 931, 948, 961, 962, 977, 995, 1015, 1022, 1045, 1051, 1064, 1079, 1093, 1103, 1116, 1125, 1136, 1138, 1151, 1158, 1174, 1186, 1190, 1196, 1204, 1220, 1226, 1237, 1240, 1265, 1269, 1279, 1281, 1292, 1298, 1303, 1327, 1350, 1351, 1353, 1371, 1381, 1385, 1412, 1425, 1453, 1463, 1479, 1482, 1492, 1499, 1506, 1512, 1518, 1523, 1549, 1629, 1644, 1658, 1702, 2665, 2883, 2923, 3020, 3022, 3041, 3068, 3080, 3084, 3088, 3092, 3095, 3121, 3145, 3175, 3184, 3269, 3488, 3501, 3532, 3554, 3573, 3595, 3606
Zero-point energy: 253.8 kcal/mol
Entropy at 298.15 K (vibrations below 60 cm^-1 counted as 60): 646.1 J/(mol K)
Rotational constants (GHz): 0.427, 0.120, 0.111

48
C15H24N6O2S
C 0.20 1.14 3.18
O -0.90 1.44 2.33
C -0.60 1.30 0.95
C 0.40 2.36 0.42
C -0.73 2.99 -0.42
C -1.72 1.89 0.06
C -2.18 0.76 -0.87
C -2.76 1.11 -2.26
N -3.66 0.07 -2.77
C -1.69 1.35 -3.32
C -0.57 0.32 -3.24
N -0.02 0.33 -1.89
C -0.97 -0.19 -0.94
C -0.45 -0.20 0.52
N -1.36 -1.00 1.34
C 0.97 -0.76 0.63
O 1.93 -0.26 0.06
N 1.06 -1.89 1.38
C 2.23 -2.59 1.61
N 2.28 -3.68 2.35
C 3.60 -4.05 2.31
C 4.34 -3.18 1.56
S 6.01 -3.18 1.08
N 3.42 -2.24 1.10
H -0.09 1.45 4.18
H 1.10 1.68 2.87
H 0.42 0.07 3.18
H 0.78 3.00 1.21
H 1.22 1.95 -0.16
H -0.53 3.01 -1.49
H -1.03 3.98 -0.09
H -2.56 2.29 0.63
H -2.98 0.24 -0.34
H -3.36 2.01 -2.15
H -3.16 -0.80 -2.92
H -4.38 -0.14 -2.09
H -1.25 2.34 -3.19
H -2.17 1.32 -4.30
H -0.95 -0.68 -3.51
H 0.22 0.57 -3.94
H 0.87 -0.15 -1.84
H -1.28 -1.22 -1.20
H -2.08 -1.44 0.78
H -1.81 -0.42 2.04
H 0.20 -2.21 1.81
H 3.96 -4.92 2.83
H 6.47 -2.31 2.00
H 3.57 -1.43 0.51